## Electron affinities of radicals, calculated (isolated molecules, 298.15 K, from a machine-learned potential, ±2 kJ/mol)

| radical | anion | electron affinity (kJ/mol) |
| --- | --- | --- |
| CC1CCC(C=N[O])C1 | CC1CCC(C=N[O-])C1 | 142.7 |
| CNC(=O)[CH]P(=O)(OC)OC | CNC(=O)[CH-]P(=O)(OC)OC | 252.7 |
| CS(=O)(=O)c1cccnc1C[O] | CS(=O)(=O)c1cccnc1C[O-] | 263.5 |
| [CH2]S(=O)(=O)c1cccnc1CO | [CH2-]S(=O)(=O)c1cccnc1CO | 272.4 |
| C[N]C(=O)CP(=O)(OC)OC | C[N-]C(=O)CP(=O)(OC)OC | 292.0 |